**Vibrations (calculated, isolated molecules, harmonic)**

C[Si](C)(C)N(C(=O)O)[C@H]1CO1, C6H13NO3Si

Harmonic vibrations (cm^-1): 36, 77, 92, 118, 138, 155, 160, 174, 182, 192, 213, 231, 249, 266, 408, 422, 474, 567, 625, 636, 688, 700, 705, 708, 774, 777, 800, 850, 870, 875, 879, 909, 1011, 1046, 1109, 1160, 1166, 1220, 1236, 1288, 1290, 1299, 1325, 1411, 1453, 1458, 1463, 1465, 1465, 1471, 1483, 1530, 1774, 3031, 3031, 3032, 3105, 3107, 3113, 3125, 3131, 3136, 3143, 3146, 3226, 3803
Zero-point energy: 504 kJ/mol
Entropy at 298.15 K (vibrations below 60 cm^-1 counted as 60): 487.0 J/(mol K)
Rotational constants (GHz): 1.178, 0.911, 0.636

O=[N+]([O-])[C@H]1CCC[C@H]2CCC[C@@H]21, C9H15NO2

Harmonic vibrations (cm^-1): 23, 64, 99, 140, 165, 219, 305, 322, 358, 367, 453, 468, 523, 582, 635, 725, 753, 769, 838, 873, 876, 892, 919, 936, 943, 980, 996, 1029, 1048, 1076, 1101, 1122, 1131, 1150, 1174, 1209, 1220, 1240, 1273, 1278, 1291, 1301, 1322, 1327, 1330, 1348, 1354, 1375, 1376, 1382, 1404, 1409, 1419, 1491, 1495, 1497, 1502, 1507, 1522, 1607, 2981, 3021, 3027, 3030, 3042, 3044, 3049, 3070, 3078, 3088, 3094, 3095, 3104, 3110, 3121
Zero-point energy: 625 kJ/mol
Entropy at 298.15 K (vibrations below 60 cm^-1 counted as 60): 428.4 J/(mol K)
Rotational constants (GHz): 1.319, 0.815, 0.570